## Calculated isomers (gas phase, 298.15 K, ±1 kJ/mol)

### C11H20N2O8S2

| isomer | enthalpy above the lowest of these (kJ/mol) |
| --- | --- |
| NS(=O)(=O)[C@H]1S[C@H](NO)[C@H](C(=O)O)[C@]2(O)CCO[C@@]12CCCO | 32 |
| NS(=O)(=O)[C@H]1S[C@H](NO)[C@H](C(=O)O)[C@@]2(O)CCO[C@]12CCCO | 25 |
| NS(=O)(=O)[C@H]1S[C@H](NO)[C@@H](C(=O)O)[C@]2(O)CCO[C@@]12CCCO | 6 |
| NS(=O)(=O)[C@H]1S[C@H](NO)[C@@H](C(=O)O)[C@]2(O)CCO[C@]12CCCO | 0 |

### C12H16O

| isomer | enthalpy above the lowest of these (kJ/mol) |
| --- | --- |
| CC(C)/C=C(/O)Cc1ccccc1 | 5 |
| CC(C)/C=C(\O)Cc1ccccc1 | 0 |

### C12H22O2

| isomer | enthalpy above the lowest of these (kJ/mol) |
| --- | --- |
| COC(=O)[C@H]1CCCC[C@H]1C(C)(C)C | 1 |
| COC(=O)[C@H]1CCCC[C@@H]1C(C)(C)C | 0 |

### C8H13NO3

| isomer | enthalpy above the lowest of these (kJ/mol) |
| --- | --- |
| CC(=O)OCC(=O)/C=C\CCN | 6 |
| CC(=O)OCC(=O)/C=C/CCN | 0 |

### C9H12N2O

| isomer | enthalpy above the lowest of these (kJ/mol) |
| --- | --- |
| C=C[C@H](N/C=C\CC#N)[C@@H]1CO1 | 3 |
| C=C[C@H](N/C=C/CC#N)[C@@H]1CO1 | 1 |
| C=C[C@H](N/C=C\CC#N)[C@H]1CO1 | 1 |
| C=C[C@H](N/C=C/CC#N)[C@H]1CO1 | 0 |

### C8H9NO2

| isomer | enthalpy above the lowest of these (kJ/mol) |
| --- | --- |
| CC#C/C=N/C(=O)C[C@H]1CO1 | 0 |
| CC#C/C=N\C(=O)C[C@H]1CO1 | 0 |

### C12H25NSi

| isomer | enthalpy above the lowest of these (kJ/mol) |
| --- | --- |
| C[Si](C)(C)[C@H]1C[C@@H]2CCCCC[C@@H]2N1 | 8 |
| C[Si](C)(C)[C@H]1C[C@H]2CCCCC[C@@H]2N1 | 6 |
| C[Si](C)(C)[C@H]1C[C@@H]2CCCCC[C@H]2N1 | 5 |
| C[Si](C)(C)[C@H]1C[C@H]2CCCCC[C@H]2N1 | 0 |

### C8H11NO5

| isomer | enthalpy above the lowest of these (kJ/mol) |
| --- | --- |
| CC(=O)[C@]1([N+](=O)[O-])C[C@@H](O)C[C@H]1C=O | 7 |
| CC(=O)[C@]1([N+](=O)[O-])C[C@H](O)C[C@H]1C=O | 3 |
| CC(=O)[C@]1([N+](=O)[O-])C[C@@H](O)C[C@@H]1C=O | 1 |
| CC(=O)[C@]1([N+](=O)[O-])C[C@H](O)C[C@@H]1C=O | 0 |